**Calculated isomers (isolated molecules, 298.15 K)**

C11H20ClFN2O3S2 (±1.3 kJ/mol)

| isomer | ΔH relative to the lowest isomer listed (kJ/mol) |
| --- | --- |
| O=S(=O)(N[C@@]1(F)CCCN[C@@]1(O)Cl)[C@H]1CCCSCC1 | 5 |
| O=S(=O)(N[C@@]1(F)CCCN[C@@]1(O)Cl)[C@@H]1CCCSCC1 | 0 |
| O=S(=O)(N[C@@]1(F)CCCN[C@]1(O)Cl)[C@@H]1CCCSCC1 | 11 |
| O=S(=O)(N[C@@]1(F)CCCN[C@]1(O)Cl)[C@H]1CCCSCC1 | 2 |

C9H16N2O5 (±1.1 kJ/mol)

| isomer | ΔH relative to the lowest isomer listed (kJ/mol) |
| --- | --- |
| O=[N+]([O-])[C@@H]1CCCCC[C@]1(CCO)[N+](=O)[O-] | 7 |
| O=[N+]([O-])[C@@H]1CCCCC[C@@]1(CCO)[N+](=O)[O-] | 0 |

C9H12BClO (±2 kJ/mol)

| isomer | ΔH relative to the lowest isomer listed (kJ/mol) |
| --- | --- |
| COCBCc1ccc(Cl)cc1 | 42 |
| OCCBCc1ccc(Cl)cc1 | 0 |

C11H12FNO3 (±3 kJ/mol)

| isomer | ΔH relative to the lowest isomer listed (kJ/mol) |
| --- | --- |
| CN(CC(=O)O)C(=O)Cc1ccc(F)cc1 | 31 |
| CC(=O)OCC(=O)NCc1ccc(F)cc1 | 38 |
| CC(=O)O[C@@H](Cc1ccc(F)cc1)C(N)=O | 0 |
| NC(=O)[C@@H](O)CC(=O)Cc1ccc(F)cc1 | 38 |
| CC(=O)NCOC(=O)Cc1ccc(F)cc1 | 16 |
| O=C(Cc1ccc(F)cc1)O/N=C/CCO | 252 |
| CN(Cc1ccc(F)cc1)C(=O)CC(=O)O | 27 |

C7H9NO3S (±2 kJ/mol)

| isomer | ΔH relative to the lowest isomer listed (kJ/mol) |
| --- | --- |
| CS[C@@H]1C(=O)NC(=O)[C@H]1[C@@H]1CO1 | 0 |
| NS(=O)(=O)COc1ccccc1 | 26 |
| CS(=O)(=O)c1cncc(CO)c1 | 42 |
| CSN[C@@H](C(=O)O)c1ccco1 | 35 |
| COc1cccc(S(N)(=O)=O)c1 | 20 |
| COc1cnccc1S(C)(=O)=O | 75 |

C7H13NO4S (±1 kJ/mol)

| isomer | ΔH relative to the lowest isomer listed (kJ/mol) |
| --- | --- |
| CN(C)/C=C\C(=O)OCS(C)(=O)=O | 24 |
| CN(C)/C=C/C(=O)OCS(C)(=O)=O | 0 |

C12H12N2O2 (±3 kJ/mol)

| isomer | ΔH relative to the lowest isomer listed (kJ/mol) |
| --- | --- |
| COC(=O)c1c[nH]c(Cc2ccccc2)n1 | 2 |
| CC(=O)Oc1c[nH]c(Cc2ccccc2)n1 | 0 |

C8H14OS (±0.8 kJ/mol)

| isomer | ΔH relative to the lowest isomer listed (kJ/mol) |
| --- | --- |
| C1CO[C@@H]2CSCC[C@H]2C1 | 0 |
| C1CO[C@@H]2CSCC[C@@H]2C1 | 13 |